Torsional energies of CC(C)C1=NOCC1 (computed, gas phase, the rest relaxed at each angle, atoms numbered as in the SMILES, hydrogens last, machine-learned potential, ±0.004 eV)

C1-C2-C4-N5 angle (degrees),energy (eV)
-150,0.040
-120,0.000
-90,0.033
-60,0.075
-30,0.030
0,0.004
30,0.030
60,0.075
90,0.033
120,0.000
150,0.040
180,0.096